Enthalpies of isomers of C12H19N9S2 (computed, gas phase, 298.15 K, ±1.4 kJ/mol)

isomer: relative enthalpy (kJ/mol)
- CN(C)[C@H](Cc1nnsn1)C[C@]1(C#N)NCSC[C@]1(C#N)NN: 0.0
- CN(C)[C@H](Cc1nnsn1)C[C@]1(C#N)NCSC[C@@]1(C#N)NN: 10.4
- CN(C)[C@H](Cc1nnsn1)C[C@@]1(C#N)NCSC[C@]1(C#N)NN: 10.7
- CN(C)[C@H](Cc1nnsn1)C[C@@]1(C#N)NCSC[C@@]1(C#N)NN: 18.7